## Computed tautomeric equilibria (isolated molecules, 298.15 K, machine-learned potential, ±0.03 eV)

tautomer A: tautomer B; ΔH (A to B) (eV); ΔG (A to B) (eV)
- C=C(O)CC=C(c1ccncc1)C1CC1: CC(=O)CC=C(c1ccncc1)C1CC1; -0.484; -0.523
- C=C(O)C=CC(=C1C=CNC=C1)C1CC1: CC(=O)CC=C(c1ccncc1)C1CC1; -1.017; -1.050
- CC(=O)C=CC(=C1C=CNC=C1)C1CC1: CC(=O)CC=C(c1ccncc1)C1CC1; -0.496; -0.506
- C=C(O)C=CC(c1ccncc1)C1CC1: CC(=O)CC=C(c1ccncc1)C1CC1; -0.490; -0.517